## Calculated bond dissociation enthalpies (gas phase, 298.15 K, ±2 kJ/mol)

### CS(=O)CCOC=O

bond: radicals formed, bond dissociation enthalpy (kJ/mol)
C-H: [CH2]S(=O)CCOC=O + [H] (hydrogen atom), 425
C-H: CS(=O)CCO[C]=O + [H] (hydrogen atom), 417
C-O: CS(=O)CC[O] + [CH]=O (formyl radical), 416
C-H: CS(=O)[CH]COC=O + [H] (hydrogen atom), 414
C-H: CS(=O)C[CH]OC=O + [H] (hydrogen atom), 407
C-O: [CH2]CS(C)=O + [O]C=O, 376
C-C: [CH2]S(C)=O + [CH2]OC=O, 373
C-S: [CH3] (methyl radical) + O=COCC[S]=O, 229
C-S: C[S]=O + [CH2]COC=O, 228

### C[Si](C)(C)CCOC=O

C-H: [CH2][Si](C)(C)CCOC=O + [H] (hydrogen atom), 423
C-O: C[Si](C)(C)CC[O] + [CH]=O (formyl radical), 422
C-H: C[Si](C)(C)CCO[C]=O + [H] (hydrogen atom), 412
C-H: C[Si](C)(C)[CH]COC=O + [H] (hydrogen atom), 410
C-H: C[Si](C)(C)C[CH]OC=O + [H] (hydrogen atom), 403
C-Si: [CH3] (methyl radical) + C[Si](C)CCOC=O, 389
C-Si: C[Si](C)C + [CH2]COC=O, 384
C-O: [CH2]C[Si](C)(C)C + [O]C=O, 378
C-C: [CH2][Si](C)(C)C + [CH2]OC=O, 367